Bonds broken and formed (computed, isolated molecules, 298.15 K, bond dissociation enthalpies in kJ/mol, ±2 kJ/mol)

CC(O)COP(=O)(O)O + ammonia (N) -> CC(O)CN + phosphoric acid (O=P(O)(O)O)
Broken: C-O in CC(O)COP(=O)(O)O 412.7, N-H in ammonia (N) 448.6
Formed: C-N in CC(O)CN 372.2, O-H in phosphoric acid (O=P(O)(O)O) 479.8
ΔH = 861.3 - 852.0 = 9.3 kJ/mol

CC(C)(C)C1CC(S)C1 + hydrogen ([H][H]) -> tert-butylcyclobutane (CC(C)(C)C1CCC1) + hydrogen sulfide (S)
Broken: C-S in CC(C)(C)C1CC(S)C1 320.8, H-H in hydrogen ([H][H]) 435.4
Formed: C-H in tert-butylcyclobutane (CC(C)(C)C1CCC1) 418.1, S-H in hydrogen sulfide (S) 380.5
ΔH = 756.2 - 798.6 = -42.4 kJ/mol